Computed positions (Å) and forces (kJ/mol/Å, ±0.9), distorted molecules. Atoms in the order of the SMILES, hydrogens last

C/C(O)=C\C(=O)CC(=O)O:

Energy above the relaxed shape: 604.1 kJ/mol

atom	x (Å)	y (Å)	z (Å)	Fx (kJ/mol/Å)	Fy (kJ/mol/Å)	Fz (kJ/mol/Å)
C1	2.407	0.737	0.672	933.4	23.9	-57.1
C2	1.226	1.239	0.917	-1125.9	397.6	641.4
O3	1.232	2.242	2.087	-11.0	-145.3	-264.6
C4	-0.181	0.880	0.718	1113.3	-615.2	-523.1
C5	-0.305	-0.326	-0.185	365.4	-270.6	-226.7
O6	0.797	-1.095	-0.629	-547.0	392.5	232.5
C7	-1.721	-0.769	-0.679	-140.2	537.0	530.7
C8	-2.060	-1.773	-1.623	272.8	23.6	-379.7
O9	-3.107	-1.855	-2.118	-406.0	-92.7	-48.9
O10	-0.982	-2.304	-2.218	-95.9	-91.4	26.5
H11	2.566	0.593	-0.320	-24.6	-139.0	-301.4
H12	3.243	1.745	0.594	-201.2	-256.8	135.6
H13	2.858	-0.180	1.188	-91.3	153.5	-23.8
H14	0.283	2.424	2.246	85.2	-5.6	-0.5
H15	-0.961	1.296	1.004	-637.0	397.1	275.3
H16	-2.184	-1.201	0.273	30.0	95.8	-65.2
H17	-2.414	0.421	-0.851	191.0	-381.4	28.7
H18	-0.352	-1.861	-1.673	289.2	-22.9	20.2

C=CCCC(=O)COC:

Energy above the relaxed shape: 99.3 kJ/mol

atom	x (Å)	y (Å)	z (Å)	Fx (kJ/mol/Å)	Fy (kJ/mol/Å)	Fz (kJ/mol/Å)
C1	1.584	2.569	-2.267	-201.4	-16.8	-320.5
C2	1.696	1.479	-1.509	-27.7	-4.3	-45.9
C3	1.055	0.165	-1.833	0.3	-4.8	4.8
C4	0.012	-0.247	-0.801	1.3	0.4	2.6
C5	0.607	-0.625	0.530	-3.8	0.6	-0.3
O6	1.799	-0.695	0.730	3.7	1.0	-0.2
C7	-0.343	-0.922	1.674	-0.8	0.1	0.9
O8	-1.666	-1.027	1.218	-1.0	-0.9	0.8
C9	-2.557	-1.290	2.281	-2.2	-0.6	-2.2
H10	2.059	3.499	-1.990	-12.8	8.7	-25.9
H11	0.847	2.550	-3.466	237.3	5.5	386.8
H12	2.276	1.519	-0.594	2.1	8.3	-0.4
H13	0.579	0.229	-2.812	1.2	3.2	0.2
H14	1.821	-0.611	-1.884	0.5	-0.5	0.4
H15	-0.723	0.543	-0.633	0.2	-0.2	-0.6
H16	-0.570	-1.108	-1.139	-0.4	-0.5	-1.1
H17	-0.010	-1.846	2.159	0.2	-0.1	-0.2
H18	-0.241	-0.110	2.406	0.4	-0.3	-0.3
H19	-2.532	-0.487	3.022	0.5	1.0	0.7
H20	-2.310	-2.233	2.777	0.2	0.4	-0.5
H21	-3.554	-1.357	1.856	1.8	0.0	0.8